Calculated conformers (isolated molecules, atoms numbered as in the SMILES, hydrogens last, machine-learned potential, ±0.1 kcal/mol)

C=C[C@@H](OC(=O)CC(C)(C)C)c1ccco1

conformer: shape | ΔE (kcal/mol)
1: C1-C2-C3-O4 121°; C2-C3-O4-C5 -158°; C3-O4-C5-O6 7°; O4-C5-C7-C8 98°; C5-C7-C8-C9 -174° | 0.00
2: C1-C2-C3-O4 3°; C2-C3-O4-C5 -156°; C3-O4-C5-O6 7°; O4-C5-C7-C8 99°; C5-C7-C8-C9 -54° | 0.13
3: C1-C2-C3-O4 113°; C2-C3-O4-C5 -97°; C3-O4-C5-O6 1°; O4-C5-C7-C8 93°; C5-C7-C8-C9 -179° | 0.96
4: C1-C2-C3-O4 121°; C2-C3-O4-C5 -156°; C3-O4-C5-O6 3°; O4-C5-C7-C8 171°; C5-C7-C8-C9 65° | 1.31

C#CC[C@@H]1C=C(c2ccco2)C1

1: C2-C3-C4-C5 169°; C5-C6-C7-C8 179° | 0.00
2: C2-C3-C4-C5 -70°; C5-C6-C7-C8 180° | 0.19
3: C2-C3-C4-C5 50°; C5-C6-C7-C8 180° | 0.50
4: C2-C3-C4-C5 170°; C5-C6-C7-C8 1° | 1.04
5: C2-C3-C4-C5 50°; C5-C6-C7-C8 -1° | 1.47

CN(/C=N/O)[C@@H](N)c1cnc[nH]1

1: C1-N2-C3-N4 -145°; C3-N4-O5-H17 176°; C1-N2-C6-N7 -58°; N2-C6-N7-H19 -68°; N2-C6-C8-C9 -106°; hydrogen bond N12-H···N4 2.24 Å | 0.00
2: C1-N2-C3-N4 -7°; C3-N4-O5-H17 -179°; C1-N2-C6-N7 -57°; N2-C6-N7-H19 65°; N2-C6-C8-C9 -145° | 0.70
3: C1-N2-C3-N4 150°; C3-N4-O5-H17 -174°; C1-N2-C6-N7 156°; N2-C6-N7-H19 64°; N2-C6-C8-C9 113°; hydrogen bond N12-H···N4 2.14 Å | 1.51
4: C1-N2-C3-N4 6°; C3-N4-O5-H17 179°; C1-N2-C6-N7 -64°; N2-C6-N7-H19 64°; N2-C6-C8-C9 24° | 1.53
5: C1-N2-C3-N4 -8°; C3-N4-O5-H17 -179°; C1-N2-C6-N7 168°; N2-C6-N7-H19 178°; N2-C6-C8-C9 106° | 1.67